**Bond dissociation enthalpy by substituent, computed (gas phase, 298.15 K, from a machine-learned potential, ±2 kJ/mol)**

| substituent | molecule | product | bond dissociation enthalpy (kJ/mol) |
| --- | --- | --- | --- |
| dimethylamino | CC(CC#N)N(C)C | [CH3] + CN(C)[CH]CC#N | 340.0 |
| amino | CC(N)CC#N | [CH3] + N#CC[CH]N | 351.5 |
| methylthio | CSC(C)CC#N | CS[CH]CC#N + [CH3] | 351.9 |
| mercapto | CC(S)CC#N | [CH3] + N#CC[CH]S | 356.0 |
| isopropyl | CC(C)C(C)CC#N | CC(C)[CH]CC#N + [CH3] | 373.6 |
| ethyl | CCC(C)CC#N | CC[CH]CC#N + [CH3] | 376.7 |
| methyl | CC(C)CC#N | [CH3] + C[CH]CC#N | 377.5 |
| nitro | CC(CC#N)[N+](=O)[O-] | [CH3] + N#CC[CH][N+](=O)[O-] | 377.8 |
| benzyl | CC(CC#N)Cc1ccccc1 | [CH3] + N#CC[CH]Cc1ccccc1 | 381.1 |
| H | CCCC#N | [CH3] + [CH2]CC#N | 381.9 |
| bromo | CC(Br)CC#N | [CH3] + N#CC[CH]Br | 382.1 |
| fluoro | CC(F)CC#N | [CH3] + N#CC[CH]F | 394.9 |

| substituent | molecule | product | bond dissociation enthalpy (kJ/mol) |
| --- | --- | --- | --- |
| mercapto | CC(=O)NCCCCCS | CC(=O)NCCC[CH]CS + [H] | 401.0 |
| methoxy | COCCCCCNC(C)=O | COC[CH]CCCNC(C)=O + [H] | 406.4 |
| acetyl | CC(=O)CCCCCNC(C)=O | CC(=O)C[CH]CCCNC(C)=O + [H] | 407.7 |
| benzyl | CC(=O)NCCCCCCc1ccccc1 | CC(=O)NCCC[CH]CCc1ccccc1 + [H] | 408.7 |
| tert-butyl | CC(=O)NCCCCCC(C)(C)C | CC(=O)NCCC[CH]CC(C)(C)C + [H] | 409.2 |
| hydroxy | CC(=O)NCCCCCO | CC(=O)NCCC[CH]CO + [H] | 409.6 |
| cyclopropyl | CC(=O)NCCCCCC1CC1 | CC(=O)NCCC[CH]CC1CC1 + [H] | 410.4 |
| methoxycarbonyl | COC(=O)CCCCCNC(C)=O | COC(=O)C[CH]CCCNC(C)=O + [H] | 412.1 |
| dimethylamino | CC(=O)NCCCCCN(C)C | CC(=O)NCCC[CH]CN(C)C + [H] | 412.2 |
| H | CCCCCNC(C)=O | C[CH]CCCNC(C)=O + [H] | 412.7 |
| methyl | CCCCCCNC(C)=O | CC[CH]CCCNC(C)=O + [H] | 414.4 |
| trifluoromethyl | CC(=O)NCCCCCC(F)(F)F | CC(=O)NCCC[CH]CC(F)(F)F + [H] | 416.2 |

| substituent | molecule | product | bond dissociation enthalpy (kJ/mol) |
| --- | --- | --- | --- |
| benzyl | O=C(NCBr)c1cccc(Cc2ccccc2)c1 | O=C(NCBr)c1cc[c]c(Cc2ccccc2)c1 + [H] | 471.5 |
| ethyl | CCc1cccc(C(=O)NCBr)c1 | CCc1[c]ccc(C(=O)NCBr)c1 + [H] | 472.2 |
| aminomethyl | NCc1cccc(C(=O)NCBr)c1 | NCc1[c]ccc(C(=O)NCBr)c1 + [H] | 472.2 |
| hydroxymethyl | O=C(NCBr)c1cccc(CO)c1 | O=C(NCBr)c1cc[c]c(CO)c1 + [H] | 472.7 |
| methylthio | CSc1cccc(C(=O)NCBr)c1 | CSc1[c]ccc(C(=O)NCBr)c1 + [H] | 473.1 |
| acetamido | CC(=O)Nc1cccc(C(=O)NCBr)c1 | CC(=O)Nc1[c]ccc(C(=O)NCBr)c1 + [H] | 473.8 |
| methoxy | COc1cccc(C(=O)NCBr)c1 | COc1[c]ccc(C(=O)NCBr)c1 + [H] | 474.0 |
| carboxy | O=C(O)c1cccc(C(=O)NCBr)c1 | O=C(O)c1[c]ccc(C(=O)NCBr)c1 + [H] | 477.9 |
| ethynyl | C#Cc1cccc(C(=O)NCBr)c1 | C#Cc1[c]ccc(C(=O)NCBr)c1 + [H] | 478.3 |
| trifluoromethyl | O=C(NCBr)c1cccc(C(F)(F)F)c1 | O=C(NCBr)c1cc[c]c(C(F)(F)F)c1 + [H] | 479.0 |
| chloro | O=C(NCBr)c1cccc(Cl)c1 | O=C(NCBr)c1cc[c]c(Cl)c1 + [H] | 480.3 |
| cyano | N#Cc1cccc(C(=O)NCBr)c1 | N#Cc1[c]ccc(C(=O)NCBr)c1 + [H] | 480.8 |